## Proton affinities of Oc1ccc(Cc2ccccc2)cn1, calculated (isolated molecules, 298.15 K, machine-learned potential, ±2 kJ/mol)

{"ion_formed": "Oc1ccc(Cc2ccccc2)c[nH+]1", "atom": "N", "proton_affinity_kj_per_mol": 936}
{"ion_formed": "[OH2+]c1ccc(Cc2ccccc2)cn1", "atom": "O", "proton_affinity_kj_per_mol": 753}